# Electron affinities of radicals, computed (gas phase, 298.15 K, ±2 kJ/mol)

radical: anion, electron affinity (kJ/mol)
[CH2]C(=O)OC1CN(C)CCO1: [CH2-]C(=O)OC1CN(C)CCO1, 180.1
[CH2]C(=O)OC1CN(C=O)CCO1: [CH2-]C(=O)OC1CN(C=O)CCO1, 213.6
[CH2]C(=O)OC1CN(CN)CCO1: [CH2-]C(=O)OC1CN(CN)CCO1, 191.3
CC(=O)OC1CN(C[NH])CCO1: CC(=O)OC1CN(C[NH-])CCO1, 129.7
[CH2]C(=O)OC1CN(Cc2ccccc2)CCO1: [CH2-]C(=O)OC1CN(Cc2ccccc2)CCO1, 188.6